## Conformers, calculated (isolated molecules, atoms numbered as in the SMILES, hydrogens last, ±0.4 kJ/mol)

### NCc1ccnnn1

conformer: shape | energy above the lowest (kJ/mol)
1: H9-N1-C2-C3 -165°; N1-C2-C3-C4 19° | 0.00
2: H9-N1-C2-C3 55°; N1-C2-C3-C4 131° | 2.60
3: H9-N1-C2-C3 -55°; N1-C2-C3-C4 179° | 3.77

### FC(F)(F)BCC1CC1

1: F1-C2-B5-C6 0°; C2-B5-C6-C7 180°; B5-C6-C7-C8 36° | 0.00
2: F1-C2-B5-C6 121°; C2-B5-C6-C7 178°; B5-C6-C7-C8 -87° | 0.86
3: F1-C2-B5-C6 179°; C2-B5-C6-C7 -180°; B5-C6-C7-C8 36° | 3.12
4: F1-C2-B5-C6 -179°; C2-B5-C6-C7 178°; B5-C6-C7-C8 -158° | 3.46
5: F1-C2-B5-C6 -73°; C2-B5-C6-C7 9°; B5-C6-C7-C8 157° | 3.52

### CC(=O)NCS(=O)(=O)O

1: C1-C2-N4-C5 176°; C2-N4-C5-S6 -63°; N4-C5-S6-O7 -161°; C5-S6-O9-H16 -47°; hydrogen bond O9-H···O3 1.70 Å | 0.00
2: C1-C2-N4-C5 -180°; C2-N4-C5-S6 111°; N4-C5-S6-O7 44°; C5-S6-O9-H16 98° | 20.21
3: C1-C2-N4-C5 -172°; C2-N4-C5-S6 106°; N4-C5-S6-O7 -70°; C5-S6-O9-H16 102° | 23.27
4: C1-C2-N4-C5 18°; C2-N4-C5-S6 93°; N4-C5-S6-O7 52°; C5-S6-O9-H16 99° | 28.92

### CC(C)[C@@H]1CN[C@@H](CO)O[C@@H](C)C1

1: C1-C2-C4-C5 69°; N6-C7-C8-O9 -56°; C7-C8-O9-H28 41°; hydrogen bond O9-H···N6 2.23 Å | 0.00
2: C1-C2-C4-C5 -74°; N6-C7-C8-O9 64°; C7-C8-O9-H28 57° | 3.47
3: C1-C2-C4-C5 76°; N6-C7-C8-O9 177°; C7-C8-O9-H28 -46°; hydrogen bond O9-H···O10 2.16 Å | 4.21
4: C1-C2-C4-C5 171°; N6-C7-C8-O9 178°; C7-C8-O9-H28 -47°; hydrogen bond O9-H···O10 2.18 Å | 4.86
5: C1-C2-C4-C5 172°; N6-C7-C8-O9 -58°; C7-C8-O9-H28 38°; hydrogen bond O9-H···N6 2.26 Å | 7.21